Calculated positions (Å) and forces (eV/Å, ±0.009), a distorted molecule. Atoms in the order of the SMILES, hydrogens last

**CC#C/C=C\Cc1ccco1**

Energy above the relaxed shape: 0.645 eV

21
positions, forces
C 1.895 0.750 3.755 -1.862 2.970 -0.904
C 0.874 0.116 2.977 -4.572 -3.750 -3.488
C -0.015 -0.512 2.301 4.511 3.079 3.286
C -0.979 -1.203 1.550 -0.802 -0.368 -0.277
C -0.918 -1.426 0.225 0.132 -0.179 0.412
C 0.237 -1.018 -0.636 -1.449 -1.244 -0.558
C -0.262 -0.164 -1.728 1.669 0.961 -1.441
C -1.392 0.542 -1.981 1.350 -0.282 -0.838
C -1.166 1.238 -3.228 -0.240 0.239 0.133
C 0.098 0.935 -3.631 -1.577 -0.480 1.969
O 0.713 0.102 -2.752 -1.659 -0.393 1.162
H 1.635 1.860 3.703 0.638 -1.171 0.328
H 2.834 0.627 3.333 1.794 -0.304 -0.673
H 1.869 0.459 4.752 0.054 -0.574 1.765
H -1.842 -1.583 2.095 0.132 0.126 -0.082
H -1.746 -1.955 -0.229 0.070 -0.015 -0.112
H 0.962 -0.561 -0.030 1.058 0.880 0.671
H 0.693 -1.917 -1.069 -0.047 0.117 0.012
H -2.237 0.552 -1.351 -0.759 0.076 0.370
H -1.878 1.912 -3.702 0.402 -0.313 0.020
H 0.657 1.217 -4.440 1.156 0.628 -1.757